Deprotonation enthalpies of c1ncn(CSC2CCCC3CCNCC32)n1, calculated (isolated molecules, 298.15 K, from a machine-learned potential, ±0.6 kcal/mol):

{"ion_formed": "c1ncn(CSC2CCCC3CC[N-]CC32)n1", "atom": "N", "deprotonation_enthalpy_kcal_per_mol": 372.7}